# Conformers (calculated, gas phase, atoms numbered as in the SMILES, hydrogens last, ±0.4 kJ/mol)

## CN[C@@H]1CCS[C@@H]2[C@H](CCCCC[C@H]2OC(F)(F)F)S1

conformer: shape | energy above the lowest (kJ/mol)
1: C1-N2-C3-C4 -172°; C13-C14-O15-C16 -128°; C14-O15-C16-F17 -55° | 0.00
2: C1-N2-C3-C4 -167°; C13-C14-O15-C16 -110°; C14-O15-C16-F17 -61° | 1.79
3: C1-N2-C3-C4 -169°; C13-C14-O15-C16 -117°; C14-O15-C16-F17 -60° | 5.95

## CN[C@@H]1CCS[C@H]2[C@@H](OC(F)(F)F)CCCCC[C@H]2S1

1: C1-N2-C3-C4 -157°; C7-C8-O9-C10 -140°; C8-O9-C10-F11 61° | 0.00
2: C1-N2-C3-C4 -65°; C7-C8-O9-C10 -136°; C8-O9-C10-F11 -177° | 2.53
3: C1-N2-C3-C4 -64°; C7-C8-O9-C10 -104°; C8-O9-C10-F11 57° | 2.57
4: C1-N2-C3-C4 -164°; C7-C8-O9-C10 -134°; C8-O9-C10-F11 -58° | 6.08

## Cl[C@@H]1[C@@H]2[C@H](Cc3ccccc3)[C@H]12

1: C3-C4-C5-C6 -150°; C4-C5-C6-C7 -102° | 0.00
2: C3-C4-C5-C6 -150°; C4-C5-C6-C7 87° | 0.01

## Cl[C@H]1[C@@H]2[C@@H](Cc3ccccc3)[C@H]12

1: C3-C4-C5-C6 35°; C4-C5-C6-C7 90° | 0.00
2: C3-C4-C5-C6 158°; C4-C5-C6-C7 89° | 1.36
3: C3-C4-C5-C6 155°; C4-C5-C6-C7 -98° | 1.38